## Electron affinities of radicals, computed (isolated molecules, 298.15 K, ±2 kJ/mol)

radical: anion, electron affinity (kJ/mol)
CS(=O)(=O)[CH]N=CN: CS(=O)(=O)[CH-]N=CN, 163
[CH2]C(=O)CC=NCOC: [CH2-]C(=O)CC=NCOC, 215
CS(=O)(=O)[CH]N=CCO: CS(=O)(=O)[CH-]N=CCO, 219
[CH2]S(=O)(=O)CN=CN: [CH2-]S(=O)(=O)CN=CN, 226
[CH2]S(=O)CN=CS(C)=O: [CH2-]S(=O)CN=CS(C)=O, 226
[CH2]S(=O)C=NCS(C)=O: [CH2-]S(=O)C=NCS(C)=O, 231
[CH2]S(=O)(=O)CN=CCO: [CH2-]S(=O)(=O)CN=CCO, 240
COCN=C[CH]C(C)=O: COCN=C[CH-]C(C)=O, 242
CS(=O)[CH]N=CS(C)=O: CS(=O)C=N[CH-]S(C)=O, 245
[CH2]S(=O)(=O)C=NCF: [CH2-]S(=O)(=O)C=NCF, 273
CS(=O)(=O)CN=C[NH]: CS(=O)(=O)CN=C[NH-], 274
CS(=O)(=O)CN=CC[O]: CS(=O)(=O)CN=CC[O-], 283
COCN=CC([NH])=O: COCN=CC([NH-])=O, 321